Computed enthalpies of isomers (isolated molecules, 298.15 K)

**C11H14Cl2FN3O4S2 (±1.4 kJ/mol)**

isomer: ΔH relative to the lowest isomer listed (kJ/mol)
- C#C[C@@H]1CC[C@@](F)(NN)S[C@@H]2[C@H](Cl)[C@H]([N+](=O)[O-])[C@](O)(Cl)S[C@]12O: 14
- C#C[C@@H]1CC[C@@](F)(NN)S[C@H]2[C@@H](Cl)[C@H]([N+](=O)[O-])[C@@](O)(Cl)S[C@]12O: 0
- C#C[C@@H]1CC[C@@](F)(NN)S[C@@H]2[C@@H](Cl)[C@@H]([N+](=O)[O-])[C@@](O)(Cl)S[C@]12O: 28
- C#C[C@@H]1CC[C@@](F)(NN)S[C@@H]2[C@H](Cl)[C@H]([N+](=O)[O-])[C@@](O)(Cl)S[C@]12O: 13

**C3H7NO2S (±1.4 kJ/mol)**

- CSC/C(O)=N/O: 187
- C[C@@H](CS)[N+](=O)[O-]: 295
- C[C@@H](S)C[N+](=O)[O-]: 303
- C/C(=N/O)[S@@](C)=O: 286
- C[S@@](=O)C/C=N\O: 288
- CS/C(CO)=N/O: 231
- OCC/C(S)=N/O: 210
- C[S@@](=O)C(=O)CN: 164
- C[S@@](=O)CC(N)=O: 59
- N[C@@H](CS)C(=O)O: 0
- CC(=N)S(C)(=O)=O: 126
- CS(=O)(=O)CC=N: 128

**C14H21N3O5 (±1.3 kJ/mol)**

- CC[C@@]1(NCOc2cnccn2)CO[C@@H](OC)[C@H](C(=O)O)C1: 7
- CC[C@@]1(NCOc2cnccn2)CO[C@H](OC)[C@@H](C(=O)O)C1: 0
- CC[C@@]1(NCOc2cnccn2)CO[C@H](OC)[C@H](C(=O)O)C1: 4

**C15H21N5OS (±4 kJ/mol)**

- C[C@@]1(NO)CCC[C@H](SCc2nncc3ccnnc23)CC1: 120
- CC(=O)N[C@@H]1S[C@@H](/C=N/c2cccnn2)C[C@@]2(N(C)C)C[C@@H]12: 0

**C13H15Cl (±1 kJ/mol)**

- CC(C)/C=C\C=C\c1ccc(Cl)cc1: 5
- CC(C)/C=C/C=C/c1ccc(Cl)cc1: 0
- CC(C)/C=C/C=C\c1ccc(Cl)cc1: 10
- CC(C)/C=C\C=C/c1ccc(Cl)cc1: 16

**C10H15N3O5 (±3 kJ/mol)**

- O=C[C@@]1(NCc2nc[nH]c2OCO)CCOCO1: 109
- NC#C[C@@H]1[C@@H]([N+](=O)[O-])CO[C@@H]2OCCC[C@@]21NO: 573
- COC(=O)C[C@@H](NC(C)=O)Oc1cn[nH]c1CO: 0
- C[C@@](CC(N)=O)(C[N+](=O)[O-])c1c(O)ccn1CO: 217

**C6H8O4S (±0.9 kJ/mol)**

- CC(=O)O/C=C\C(=O)OCS: 9
- CC(=O)O/C=C/C(=O)OCS: 0

**C7H12O2 (±0.8 kJ/mol)**

- COC(=O)[C@@H]1CC[C@@H]1C: 2
- COC(=O)[C@@H]1CC[C@H]1C: 0